## Conformers (computed, isolated molecules, atoms numbered as in the SMILES, hydrogens last, ±0.004 eV)

### CO[C@H]1CC[C@H](OC)[C@H](S(C)(=O)=O)C1

conformer: shape | ΔE (eV)
- 1: C1-O2-C3-C4 72°; C5-C6-O7-C8 95°; C6-C9-S10-C11 152°; O2 on C3 axial; O7 on C6 axial; S10 on C9 equatorial | 0.000
- 2: C1-O2-C3-C4 73°; C5-C6-O7-C8 167°; C6-C9-S10-C11 -170°; O2 on C3 equatorial; O7 on C6 equatorial; S10 on C9 axial | 0.174
- 3: C1-O2-C3-C4 158°; C5-C6-O7-C8 167°; C6-C9-S10-C11 -170°; O2 on C3 equatorial; O7 on C6 equatorial; S10 on C9 axial | 0.194
- 4: C1-O2-C3-C4 171°; C5-C6-O7-C8 82°; C6-C9-S10-C11 -71° | 0.196
- 5: C1-O2-C3-C4 78°; C5-C6-O7-C8 82°; C6-C9-S10-C11 -74° | 0.206

### CO[C@H]1CC[C@H](OC)[C@@H](S(C)(=O)=O)C1

- 1: C1-O2-C3-C4 168°; C5-C6-O7-C8 85°; C6-C9-S10-C11 -81°; O2 on C3 equatorial; O7 on C6 equatorial; S10 on C9 equatorial | 0.000
- 2: C1-O2-C3-C4 73°; C5-C6-O7-C8 86°; C6-C9-S10-C11 -82°; O2 on C3 equatorial; O7 on C6 equatorial; S10 on C9 equatorial | 0.022
- 3: C1-O2-C3-C4 -69°; C5-C6-O7-C8 84°; C6-C9-S10-C11 -81°; O2 on C3 equatorial; O7 on C6 equatorial; S10 on C9 equatorial | 0.098
- 4: C1-O2-C3-C4 74°; C5-C6-O7-C8 -51°; C6-C9-S10-C11 -69°; O2 on C3 equatorial; O7 on C6 equatorial; S10 on C9 equatorial | 0.162